# Enthalpies of isomers, calculated (gas phase, 298.15 K, machine-learned potential, ±1.2 kJ/mol)

## C15H24N2O4

isomer	relative enthalpy (kJ/mol)
O=C(O)C1(C[C@H](/C=N/O)[C@H]2CC[C@H]2/C=N/O)CCCCC1	17.4
O=C(O)C1(C[C@H](/C=N/O)[C@H]2CC[C@@H]2/C=N\O)CCCCC1	11.6
O=C(O)C1(C[C@H](/C=N/O)[C@H]2CC[C@@H]2/C=N/O)CCCCC1	8.7
O=C(O)C1(C[C@H](/C=N/O)[C@@H]2CC[C@H]2/C=N\O)CCCCC1	0.0

## C8H18N2O3S2

isomer	relative enthalpy (kJ/mol)
CN[C@]1(S(C)(=O)=O)S[C@H](OC)C[C@@H]1CN	7.2
CN[C@]1(S(C)(=O)=O)S[C@@H](OC)C[C@H]1CN	5.6
CN[C@]1(S(C)(=O)=O)S[C@H](OC)C[C@H]1CN	5.4
CN[C@]1(S(C)(=O)=O)S[C@@H](OC)C[C@@H]1CN	0.0